# Conformers (computed, gas phase, atoms numbered as in the SMILES, hydrogens last, ±0.1 kcal/mol)

## C[C@]1(/C=C/c2ccccc2)C[C@H](OC(F)(F)F)[C@@]1(N)[N+](=O)[O-]

conformer: shape | relative energy (kcal/mol)
- 1: C1-C2-C3-C4 -120°; C3-C4-C5-C6 23°; C11-C12-O13-C14 170°; C12-O13-C14-F15 -59°; C12-C18-N19-H36 -176° | 0.00
- 2: C1-C2-C3-C4 -121°; C3-C4-C5-C6 17°; C11-C12-O13-C14 171°; C12-O13-C14-F15 -179°; C12-C18-N19-H36 -175° | 0.02
- 3: C1-C2-C3-C4 -119°; C3-C4-C5-C6 21°; C11-C12-O13-C14 94°; C12-O13-C14-F15 -56°; C12-C18-N19-H36 -178° | 0.42
- 4: C1-C2-C3-C4 10°; C3-C4-C5-C6 -163°; C11-C12-O13-C14 91°; C12-O13-C14-F15 -56°; C12-C18-N19-H36 -179° | 1.03

## CC[C@H]1CC[C@H](C[C@H]2COC[C@]3(C(=O)O)CCCC[C@H]23)CNC1

- 1: C1-C2-C3-C4 164°; C5-C6-C7-C8 166°; C6-C7-C8-C9 136°; C11-C12-C13-O14 -99°; C12-C13-O15-H42 -176°; C7 on C8 equatorial; C13 on C12 equatorial; C16 on C12 axial; C19 on C20 equatorial; C11 on C12 equatorial; C13 on C12 axial; C8 on C20 axial | 0.00
- 2: C1-C2-C3-C4 -63°; C5-C6-C7-C8 142°; C6-C7-C8-C9 56°; C11-C12-C13-O14 99°; C12-C13-O15-H42 176°; C7 on C8 equatorial; C13 on C12 equatorial; C16 on C12 axial; C19 on C20 equatorial; C11 on C12 equatorial; C13 on C12 axial; C8 on C20 axial | 1.70
- 3: C1-C2-C3-C4 -64°; C5-C6-C7-C8 143°; C6-C7-C8-C9 57°; C11-C12-C13-O14 -100°; C12-C13-O15-H42 -176°; C7 on C8 equatorial; C13 on C12 equatorial; C16 on C12 axial; C19 on C20 equatorial; C11 on C12 equatorial; C13 on C12 axial; C8 on C20 axial | 1.86
- 4: C1-C2-C3-C4 168°; C5-C6-C7-C8 172°; C6-C7-C8-C9 134°; C11-C12-C13-O14 103°; C12-C13-O15-H42 177°; C7 on C8 equatorial; C13 on C12 equatorial; C16 on C12 axial; C19 on C20 equatorial; C11 on C12 equatorial; C13 on C12 axial; C8 on C20 axial | 2.26
- 5: C1-C2-C3-C4 166°; C5-C6-C7-C8 75°; C6-C7-C8-C9 82°; C11-C12-C13-O14 102°; C12-C13-O15-H42 176° | 3.41

## CC[C@H]1CC[C@H](C[C@H]2COC[C@@]3(C(=O)O)CCCC[C@H]23)CNC1

- 1: C1-C2-C3-C4 164°; C5-C6-C7-C8 143°; C6-C7-C8-C9 57°; C11-C12-C13-O14 -123°; C12-C13-O15-H42 -179°; C7 on C8 equatorial; C13 on C12 axial; C16 on C12 equatorial; C19 on C20 equatorial; C11 on C12 equatorial; C13 on C12 axial; C8 on C20 equatorial | 0.00
- 2: C1-C2-C3-C4 64°; C5-C6-C7-C8 57°; C6-C7-C8-C9 53°; C11-C12-C13-O14 152°; C12-C13-O15-H42 -1°; C7 on C8 equatorial; C13 on C12 axial; C16 on C12 equatorial; C19 on C20 equatorial; C11 on C12 equatorial; C13 on C12 axial; C8 on C20 equatorial; hydrogen bond O15-H···O10 1.73 Å | 0.01
- 3: C1-C2-C3-C4 62°; C5-C6-C7-C8 143°; C6-C7-C8-C9 -65°; C11-C12-C13-O14 -115°; C12-C13-O15-H42 -178°; C7 on C8 equatorial; C13 on C12 axial; C16 on C12 equatorial; C19 on C20 equatorial; C11 on C12 equatorial; C13 on C12 axial; C8 on C20 equatorial | 1.63
- 4: C1-C2-C3-C4 168°; C5-C6-C7-C8 55°; C6-C7-C8-C9 57°; C11-C12-C13-O14 63°; C12-C13-O15-H42 178°; C7 on C8 equatorial; C13 on C12 axial; C16 on C12 equatorial; C19 on C20 equatorial; C11 on C12 equatorial; C13 on C12 axial; C8 on C20 equatorial | 1.67
- 5: C1-C2-C3-C4 164°; C5-C6-C7-C8 -83°; C6-C7-C8-C9 58°; C11-C12-C13-O14 -123°; C12-C13-O15-H42 -179°; C7 on C8 equatorial; C13 on C12 axial; C16 on C12 equatorial; C19 on C20 equatorial; C11 on C12 equatorial; C13 on C12 axial; C8 on C20 equatorial | 1.88

## C=CCC[C@H](Br)C(C)=O

- 1: C1-C2-C3-C4 115°; C2-C3-C4-C5 -61°; C3-C4-C5-Br6 -66°; C4-C5-C7-C8 -166° | 0.00
- 2: C1-C2-C3-C4 118°; C2-C3-C4-C5 -57°; C3-C4-C5-Br6 -160°; C4-C5-C7-C8 -155° | 0.43
- 3: C1-C2-C3-C4 -118°; C2-C3-C4-C5 -178°; C3-C4-C5-Br6 -172°; C4-C5-C7-C8 -161° | 0.72
- 4: C1-C2-C3-C4 -113°; C2-C3-C4-C5 66°; C3-C4-C5-Br6 -177°; C4-C5-C7-C8 53° | 0.82
- 5: C1-C2-C3-C4 9°; C2-C3-C4-C5 71°; C3-C4-C5-Br6 -171°; C4-C5-C7-C8 -163° | 1.00

## CC(=O)NCN(C)C=O

- 1: C1-C2-N4-C5 -174°; C2-N4-C5-N6 78°; N4-C5-N6-C7 -106°; C5-N6-C8-O9 1° | 0.00
- 2: C1-C2-N4-C5 172°; C2-N4-C5-N6 -77°; N4-C5-N6-C7 107°; C5-N6-C8-O9 -1° | 0.14
- 3: C1-C2-N4-C5 178°; C2-N4-C5-N6 -97°; N4-C5-N6-C7 69°; C5-N6-C8-O9 175° | 2.35
- 4: C1-C2-N4-C5 177°; C2-N4-C5-N6 -80°; N4-C5-N6-C7 -69°; C5-N6-C8-O9 -174° | 2.59

## CN(CCC(=O)c1ncccc1[C@H](O)S(C)(=O)=O)[C@H]1C[N@]1CN

- 1: C1-N2-C3-C4 75°; N2-C3-C4-C5 65°; C3-C4-C5-O6 12°; C4-C5-C7-N8 -39°; C11-C12-C13-O14 -120°; hydrogen bond O14-H···O6 1.74 Å | 0.00
- 2: C1-N2-C3-C4 68°; N2-C3-C4-C5 -98°; C3-C4-C5-O6 3°; C4-C5-C7-N8 20°; C11-C12-C13-O14 13°; hydrogen bond O14-H···O17 2.00 Å | 3.46
- 3: C1-N2-C3-C4 -155°; N2-C3-C4-C5 -145°; C3-C4-C5-O6 144°; C4-C5-C7-N8 -38°; C11-C12-C13-O14 -129°; hydrogen bond O14-H···O6 1.69 Å | 4.27
- 4: C1-N2-C3-C4 66°; N2-C3-C4-C5 175°; C3-C4-C5-O6 -85°; C4-C5-C7-N8 -20°; C11-C12-C13-O14 39°; hydrogen bond O14-H···O18 2.20 Å | 5.29
- 5: C1-N2-C3-C4 59°; N2-C3-C4-C5 -84°; C3-C4-C5-O6 -36°; C4-C5-C7-N8 -5°; C11-C12-C13-O14 19°; hydrogen bond O14-H···O17 1.96 Å | 5.52